Enthalpies of homolysis of O=C(O)CCC=NO, computed (isolated molecules, 298.15 K, from a machine-learned potential, ±0.5 kcal/mol)

bond: radicals formed; enthalpy of homolysis (kcal/mol)
- C-O: O=[C]CCC=NO + [OH] (hydroxyl radical); 109.8
- C-C: O=[C]O + [CH2]CC=NO; 93.6
- C-C: [CH2]C(=O)O + [CH2]C=NO; 71.9
- C-C: [CH2]CC(=O)O + [CH]=NO; 97.2
- N-O: [N]=CCCC(=O)O + [OH] (hydroxyl radical); 61.8
- O-H: [O]C(=O)CCC=NO + [H] (hydrogen atom); 109.8
- C-H: O=C(O)[CH]CC=NO + [H] (hydrogen atom); 95.3
- C-H: O=C(O)C[CH]C=NO + [H] (hydrogen atom); 85.6
- C-H: O=C(O)CC[C]=NO + [H] (hydrogen atom); 104.4
- O-H: [O]N=CCCC(=O)O + [H] (hydrogen atom); 84.1